## Electron affinities of radicals, calculated (isolated molecules, 298.15 K, ±0.6 kcal/mol)

radical,anion,electron affinity (kcal/mol)
O=C([N]CC(F)(F)F)c1cccc(Br)c1,O=C([N-]CC(F)(F)F)c1cccc(Br)c1,84.8